## Bond dissociation enthalpies (computed, gas phase, 298.15 K, machine-learned potential, ±0.019 eV)

### C=CC1NC1C1CCC1

bond	radicals formed	bond dissociation enthalpy (eV)
C-H	C=C[C]1NC1C1CCC1 + hydrogen atom ([H])	4.039
N-H	C=CC1[N]C1C1CCC1 + hydrogen atom ([H])	4.124
C-H	C=CC1NC1[C]1CCC1 + hydrogen atom ([H])	4.154
C-C	C=CC1[CH]N1 + [CH]1CCC1	4.207
C-H	C=CC1NC1C1C[CH]C1 + hydrogen atom ([H])	4.349
C-H	C=CC1NC1C1[CH]CC1 + hydrogen atom ([H])	4.374
C-H	C=CC1N[C]1C1CCC1 + hydrogen atom ([H])	4.500
C-H	C=[C]C1NC1C1CCC1 + hydrogen atom ([H])	4.630
C-C	vinyl radical ([CH]=C) + [CH]1NC1C1CCC1	4.663
C-H	[CH]=CC1NC1C1CCC1 + hydrogen atom ([H])	4.843

### C=CC1NC1CO

bond	radicals formed	bond dissociation enthalpy (eV)
C-H	C=CC1NC1[CH]O + hydrogen atom ([H])	3.952
C-O	[CH2]C1NC1C=C + hydroxyl radical ([OH])	4.035
C-H	C=C[C]1NC1CO + hydrogen atom ([H])	4.038
C-C	C=CC1[CH]N1 + [CH2]O	4.070
N-H	C=CC1[N]C1CO + hydrogen atom ([H])	4.159
C-H	C=CC1N[C]1CO + hydrogen atom ([H])	4.525
C-H	C=[C]C1NC1CO + hydrogen atom ([H])	4.643
C-C	vinyl radical ([CH]=C) + OCC1[CH]N1	4.644
O-H	C=CC1NC1C[O] + hydrogen atom ([H])	4.644
C-H	[CH]=CC1NC1CO + hydrogen atom ([H])	4.812

### C=CCC1NC1Br

bond	radicals formed	bond dissociation enthalpy (eV)
C-Br	C=CCC1[CH]N1 + bromine atom ([Br])	3.260
C-C	allyl radical ([CH2]C=C) + BrC1[CH]N1	3.587
C-H	C=C[CH]C1NC1Br + hydrogen atom ([H])	3.673
N-H	C=CCC1[N]C1Br + hydrogen atom ([H])	4.171
C-C	vinyl radical ([CH]=C) + [CH2]C1NC1Br	4.258
C-H	C=CCC1N[C]1Br + hydrogen atom ([H])	4.429
C-H	C=CC[C]1NC1Br + hydrogen atom ([H])	4.443
C-H	C=[C]CC1NC1Br + hydrogen atom ([H])	4.689
C-H	[CH]=CCC1NC1Br + hydrogen atom ([H])	4.820

### C=CCC1NC1C

bond	radicals formed	bond dissociation enthalpy (eV)
C-C	allyl radical ([CH2]C=C) + CC1[CH]N1	3.533
C-H	C=C[CH]C1NC1C + hydrogen atom ([H])	3.633
N-H	C=CCC1[N]C1C + hydrogen atom ([H])	4.118
C-C	C=CCC1[CH]N1 + methyl radical ([CH3])	4.174
C-C	vinyl radical ([CH]=C) + [CH2]C1NC1C	4.206
C-H	[CH2]C1NC1CC=C + hydrogen atom ([H])	4.331
C-H	C=CCC1N[C]1C + hydrogen atom ([H])	4.454
C-H	C=CC[C]1NC1C + hydrogen atom ([H])	4.464
C-H	C=[C]CC1NC1C + hydrogen atom ([H])	4.685
C-H	[CH]=CCC1NC1C + hydrogen atom ([H])	4.813